## Calculated vibrations (gas phase, harmonic)

### C#CCC(=O)/C=C/CC1CC1, C10H12O

Harmonic vibrations (cm^-1): 27, 46, 66, 82, 125, 157, 202, 232, 293, 320, 353, 370, 455, 542, 600, 646, 657, 679, 772, 776, 822, 840, 899, 918, 943, 957, 977, 983, 1014, 1047, 1057, 1077, 1140, 1146, 1165, 1203, 1227, 1230, 1274, 1300, 1317, 1332, 1361, 1436, 1461, 1466, 1476, 1520, 1686, 1758, 2178, 3011, 3040, 3044, 3121, 3141, 3147, 3155, 3160, 3193, 3227, 3241, 3464
Zero-point energy: 119.4 kcal/mol
Entropy at 298.15 K (vibrations below 60 cm^-1 counted as 60): 454.7 J/(mol K)
Rotational constants (GHz): 1.683, 0.565, 0.460

### C#CCC(=O)/C=C\CC1CC1, C10H12O

Harmonic vibrations (cm^-1): 23, 41, 64, 72, 105, 179, 218, 279, 320, 347, 360, 416, 443, 479, 631, 649, 659, 685, 771, 794, 818, 834, 851, 907, 945, 964, 982, 987, 1024, 1039, 1057, 1082, 1138, 1141, 1168, 1205, 1226, 1238, 1260, 1296, 1303, 1319, 1420, 1456, 1463, 1473, 1487, 1518, 1674, 1749, 2178, 3035, 3039, 3122, 3125, 3139, 3144, 3148, 3156, 3174, 3230, 3244, 3464
Zero-point energy: 119.7 kcal/mol
Entropy at 298.15 K (vibrations below 60 cm^-1 counted as 60): 451.2 J/(mol K)
Rotational constants (GHz): 2.920, 0.503, 0.460

### C#CCC(=O)/C=C\CC=O, C8H8O2

Harmonic vibrations (cm^-1): 22, 40, 68, 109, 147, 162, 222, 295, 318, 325, 451, 469, 583, 638, 651, 664, 704, 763, 793, 830, 936, 954, 985, 1002, 1059, 1077, 1154, 1226, 1239, 1246, 1306, 1329, 1406, 1421, 1457, 1462, 1670, 1745, 1785, 2179, 2941, 3040, 3040, 3062, 3120, 3174, 3194, 3463
Zero-point energy: 85.7 kcal/mol
Entropy at 298.15 K (vibrations below 60 cm^-1 counted as 60): 432.8 J/(mol K)
Rotational constants (GHz): 3.272, 0.566, 0.501

### C#CCC(=O)/C=C/CCC, C9H12O

Harmonic vibrations (cm^-1): 30, 49, 71, 107, 139, 159, 193, 254, 306, 325, 349, 390, 458, 509, 528, 649, 652, 677, 771, 804, 865, 897, 909, 955, 974, 997, 1010, 1080, 1104, 1151, 1194, 1237, 1284, 1288, 1310, 1322, 1337, 1373, 1381, 1422, 1471, 1485, 1497, 1508, 1513, 1695, 1739, 2178, 3028, 3035, 3036, 3054, 3075, 3083, 3111, 3120, 3122, 3149, 3174, 3464
Zero-point energy: 115.9 kcal/mol
Entropy at 298.15 K (vibrations below 60 cm^-1 counted as 60): 444.6 J/(mol K)
Rotational constants (GHz): 1.752, 0.807, 0.638

### C#CCC(=O)/C=C\CCC, C9H12O

Harmonic vibrations (cm^-1): 26, 40, 61, 99, 109, 196, 223, 255, 291, 320, 360, 395, 453, 484, 626, 650, 660, 700, 752, 781, 843, 892, 914, 949, 983, 1005, 1012, 1066, 1120, 1140, 1159, 1238, 1252, 1289, 1303, 1308, 1335, 1383, 1416, 1452, 1461, 1490, 1499, 1507, 1514, 1669, 1746, 2178, 3033, 3035, 3037, 3042, 3082, 3108, 3116, 3118, 3119, 3144, 3180, 3463
Zero-point energy: 115.9 kcal/mol
Entropy at 298.15 K (vibrations below 60 cm^-1 counted as 60): 444.9 J/(mol K)
Rotational constants (GHz): 3.405, 0.575, 0.524

### C#CCC(=O)/C=C/CCc1ccccc1, C14H14O

Harmonic vibrations (cm^-1): 20, 23, 44, 62, 95, 111, 137, 158, 202, 275, 319, 332, 353, 382, 411, 443, 498, 507, 528, 568, 629, 647, 653, 678, 711, 764, 771, 806, 858, 881, 890, 922, 949, 967, 974, 986, 1004, 1005, 1019, 1023, 1050, 1073, 1114, 1169, 1175, 1200, 1202, 1218, 1237, 1285, 1308, 1317, 1330, 1337, 1357, 1368, 1375, 1470, 1486, 1489, 1495, 1534, 1633, 1654, 1695, 1739, 2176, 3034, 3041, 3054, 3085, 3094, 3120, 3147, 3165, 3174, 3176, 3186, 3195, 3207, 3460
Zero-point energy: 149.0 kcal/mol
Entropy at 298.15 K (vibrations below 60 cm^-1 counted as 60): 507.1 J/(mol K)
Rotational constants (GHz): 0.866, 0.381, 0.352